Vibrations (calculated, isolated molecules, harmonic):

CC[C@H](O)[C@H]1C[C@H]2CCC[C@@H]2[C@H]1OC, C12H22O2:

Frequencies (harmonic, cm-1): 39, 78, 89, 95, 102, 139, 145, 193, 219, 229, 263, 270, 281, 316, 355, 419, 478, 486, 513, 556, 578, 622, 669, 705, 767, 782, 823, 860, 901, 924, 928, 962, 973, 981, 995, 1011, 1029, 1049, 1072, 1086, 1101, 1134, 1137, 1142, 1160, 1172, 1176, 1185, 1199, 1230, 1232, 1252, 1274, 1277, 1283, 1290, 1310, 1314, 1320, 1328, 1341, 1350, 1351, 1364, 1371, 1399, 1406, 1414, 1416, 1451, 1483, 1485, 1491, 1500, 1501, 1503, 1504, 1516, 1517, 1521, 2970, 2973, 3001, 3006, 3008, 3034, 3037, 3040, 3042, 3043, 3046, 3064, 3072, 3081, 3090, 3101, 3106, 3110, 3116, 3134, 3138, 3782
Zero-point energy: 8.951 eV
Entropy at 298.15 K (vibrations below 60 cm^-1 counted as 60): 500.6 J/(mol K)
Rotational constants (GHz): 1.090, 0.459, 0.357

CC[C@H](O)[C@H]1C[C@@H]2CCC[C@@H]2[C@H]1OC, C12H22O2:

Frequencies (harmonic, cm-1): 61, 73, 83, 100, 113, 148, 173, 179, 214, 237, 265, 274, 295, 330, 378, 406, 451, 503, 552, 576, 610, 660, 700, 717, 789, 805, 861, 864, 901, 913, 916, 936, 949, 975, 1001, 1018, 1029, 1040, 1051, 1065, 1076, 1096, 1126, 1138, 1150, 1173, 1186, 1188, 1204, 1208, 1219, 1238, 1260, 1279, 1290, 1303, 1311, 1316, 1321, 1331, 1347, 1350, 1351, 1357, 1364, 1373, 1394, 1405, 1415, 1466, 1483, 1485, 1493, 1496, 1501, 1503, 1504, 1513, 1517, 1518, 2945, 2994, 3006, 3014, 3021, 3024, 3032, 3038, 3039, 3059, 3063, 3068, 3077, 3078, 3094, 3097, 3103, 3109, 3113, 3136, 3140, 3758
Zero-point energy: 8.956 eV
Entropy at 298.15 K (vibrations below 60 cm^-1 counted as 60): 497.0 J/(mol K)
Rotational constants (GHz): 1.001, 0.473, 0.367